Tautomeric equilibria, calculated (gas phase, 298.15 K, ±1.9 kJ/mol)

tautomer A,tautomer B,ΔH (A to B) (kJ/mol),ΔG (A to B) (kJ/mol),B at equilibrium (%)
C#CN1CCC(C(=O)OC)C1,C#CN1CCC(=C(O)OC)C1,112.6,110.0,<1
C#CN1CCC(C(C)=O)C1,C#CN1CCC(C(=C)O)C1,46.9,48.5,<1
C#CN1CCC(C(C)=O)C1,C#CN1CCC(=C(C)O)C1,37.7,37.9,<1
C#CN1CCC(C=O)C1,C#CN1CCC(=CO)C1,32.4,34.2,<1
C#CN1CCC(NC(C)=O)C1,C#CN1CCC(NC(=C)O)C1,99.3,102.6,<1
C#CN1CCC(NC(C)=O)C1,C#CN1CCC(N=C(C)O)C1,52.5,54.6,<1
C=CC1CCN(C(C)=O)C1,C=CC1CCN(C(=C)O)C1,102.4,103.6,<1
C=CC1CCN(C(N)=O)C1,C=CC1CCN(C(=N)O)C1,62.2,61.7,<1